Computed conformers (gas phase, atoms numbered as in the SMILES, hydrogens last, ±0.004 eV)

NC(=O)CNc1cccc(S)c1:

| conformer | shape | relative energy (eV) |
| --- | --- | --- |
| 1 | H13-N1-C2-O3 6°; N1-C2-C4-N5 23°; C2-C4-N5-C6 84°; C4-N5-C6-C7 161°; C9-C10-S11-H21 -180° | 0.000 |
| 2 | H13-N1-C2-O3 -6°; N1-C2-C4-N5 -21°; C2-C4-N5-C6 -85°; C4-N5-C6-C7 21°; C9-C10-S11-H21 -3° | 0.008 |
| 3 | H13-N1-C2-O3 -172°; N1-C2-C4-N5 -20°; C2-C4-N5-C6 -85°; C4-N5-C6-C7 -161°; C9-C10-S11-H21 1° | 0.012 |
| 4 | H13-N1-C2-O3 172°; N1-C2-C4-N5 20°; C2-C4-N5-C6 85°; C4-N5-C6-C7 -21°; C9-C10-S11-H21 -179° | 0.016 |

NC(=O)c1cccc(NCC(F)(F)F)c1:

| conformer | shape | relative energy (eV) |
| --- | --- | --- |
| 1 | H16-N1-C2-O3 10°; N1-C2-C4-C5 -20°; C7-C8-N9-C10 163°; C8-N9-C10-C11 -80°; N9-C10-C11-F12 -177° | 0.000 |
| 2 | H16-N1-C2-O3 9°; N1-C2-C4-C5 -18°; C7-C8-N9-C10 -166°; C8-N9-C10-C11 -180°; N9-C10-C11-F12 65° | 0.007 |
| 3 | H16-N1-C2-O3 -161°; N1-C2-C4-C5 16°; C7-C8-N9-C10 160°; C8-N9-C10-C11 -79°; N9-C10-C11-F12 63° | 0.008 |
| 4 | H16-N1-C2-O3 -160°; N1-C2-C4-C5 19°; C7-C8-N9-C10 -19°; C8-N9-C10-C11 -79°; N9-C10-C11-F12 -58° | 0.008 |
| 5 | H16-N1-C2-O3 9°; N1-C2-C4-C5 -17°; C7-C8-N9-C10 -19°; C8-N9-C10-C11 -78°; N9-C10-C11-F12 63° | 0.010 |

NC(=O)c1cccc(NCC=O)c1:

| conformer | shape | relative energy (eV) |
| --- | --- | --- |
| 1 | H14-N1-C2-O3 -161°; N1-C2-C4-C5 18°; C7-C8-N9-C10 -166°; C8-N9-C10-C11 164°; N9-C10-C11-O12 -6° | 0.000 |
| 2 | H14-N1-C2-O3 160°; N1-C2-C4-C5 -20°; C7-C8-N9-C10 -18°; C8-N9-C10-C11 -162°; N9-C10-C11-O12 6° | 0.028 |
| 3 | H14-N1-C2-O3 -160°; N1-C2-C4-C5 18°; C7-C8-N9-C10 -18°; C8-N9-C10-C11 -161°; N9-C10-C11-O12 6° | 0.031 |
| 4 | H14-N1-C2-O3 -10°; N1-C2-C4-C5 -158°; C7-C8-N9-C10 -20°; C8-N9-C10-C11 -160°; N9-C10-C11-O12 6° | 0.045 |
| 5 | H14-N1-C2-O3 7°; N1-C2-C4-C5 163°; C7-C8-N9-C10 170°; C8-N9-C10-C11 78°; N9-C10-C11-O12 -132° | 0.090 |

NC(=O)c1cccc(NCCO)c1:

| conformer | shape | relative energy (eV) |
| --- | --- | --- |
| 1 | H14-N1-C2-O3 9°; N1-C2-C4-C5 -19°; C7-C8-N9-C10 -163°; C8-N9-C10-C11 172°; N9-C10-C11-O12 -57° | 0.000 |
| 2 | H14-N1-C2-O3 9°; N1-C2-C4-C5 -20°; C7-C8-N9-C10 -165°; C8-N9-C10-C11 -91°; N9-C10-C11-O12 -58° | 0.007 |
| 3 | H14-N1-C2-O3 160°; N1-C2-C4-C5 -21°; C7-C8-N9-C10 -20°; C8-N9-C10-C11 -176°; N9-C10-C11-O12 59° | 0.018 |
| 4 | H14-N1-C2-O3 160°; N1-C2-C4-C5 -21°; C7-C8-N9-C10 -166°; C8-N9-C10-C11 -175°; N9-C10-C11-O12 62° | 0.027 |
| 5 | H14-N1-C2-O3 -160°; N1-C2-C4-C5 20°; C7-C8-N9-C10 18°; C8-N9-C10-C11 -175°; N9-C10-C11-O12 63° | 0.029 |